Calculated bond dissociation enthalpies (gas phase, 298.15 K, from a machine-learned potential, ±1.9 kJ/mol)

N#CCC(=O)C=O:

bond,radicals formed,bond dissociation enthalpy (kJ/mol)
C-C,[CH2]C#N + O=[C]C=O,302.8
C-C,N#CC[C]=O + [CH]=O,305.2
C-H,N#CCC(=O)[C]=O + [H],370.7
C-H,N#C[CH]C(=O)C=O + [H],372.6
C-C,[C]#N + [CH2]C(=O)C=O,456.2

Cc1sncc1CNN:

bond,radicals formed,bond dissociation enthalpy (kJ/mol)
C-N,[CH2]c1cnsc1C + [NH]N,232.7
N-N,Cc1sncc1C[NH] + [NH2],275.7
N-H,Cc1sncc1C[N]N + [H],333.6
N-H,Cc1sncc1CN[NH] + [H],340.9
C-H,Cc1sncc1[CH]NN + [H],353.3
C-H,[CH2]c1sncc1CNN + [H],370.7
C-C,Cc1[c]cns1 + [CH2]NN,415.3
C-C,[CH3] + NNCc1[c]snc1,453.5
C-H,Cc1sn[c]c1CNN + [H],458.7